Geometry (calculated, isolated molecules, Å, at the energy minimum)

CC[C@@H]1COC(=O)[C@H]1B(O)O, C6H11BO4

22
C6H11BO4
C -0.182 -2.791 -0.396
C 0.574 -1.486 -0.191
C -0.344 -0.277 -0.145
C -1.105 -0.034 -1.447
O -1.380 1.381 -1.492
C -0.528 2.038 -0.685
O -0.538 3.240 -0.589
C 0.367 1.065 0.041
B 0.725 1.538 1.512
O 1.104 0.584 2.407
O 0.675 2.839 1.874
H -0.902 -2.951 0.407
H -0.730 -2.793 -1.340
H 0.498 -3.640 -0.410
H 1.298 -1.342 -0.999
H 1.140 -1.525 0.740
H -1.069 -0.411 0.663
H -2.060 -0.547 -1.514
H -0.495 -0.289 -2.317
H 1.307 1.053 -0.528
H 1.308 0.968 3.263
H 0.336 3.380 1.145

Rotational constants (GHz): 1.427, 0.931, 0.588

CC[C@@H]1COC(=O)[C@H]1C(C)=O, C8H12O3

23
C8H12O3
C 0.572 2.949 0.394
C -0.180 1.735 -0.133
C 0.502 0.427 0.227
C 1.895 0.262 -0.372
O 2.116 -1.157 -0.468
C 0.943 -1.822 -0.461
O 0.875 -3.010 -0.583
C -0.197 -0.821 -0.285
C -1.308 -1.352 0.616
C -2.139 -2.473 0.067
O -1.496 -0.862 1.706
H 0.046 3.871 0.155
H 1.571 3.018 -0.037
H 0.678 2.894 1.477
H -0.276 1.798 -1.221
H -1.191 1.722 0.276
H 0.566 0.343 1.314
H 2.693 0.671 0.239
H 1.954 0.687 -1.376
H -0.616 -0.661 -1.285
H -2.847 -2.810 0.817
H -1.486 -3.286 -0.250
H -2.675 -2.122 -0.817

Rotational constants (GHz): 1.478, 0.931, 0.628

CC[C@@H]1COC(=O)[C@@H]1N, C6H11NO2

20
C6H11NO2
C -0.522 -1.797 -1.633
C -0.368 -1.124 -0.276
C -0.327 0.398 -0.370
C 0.964 0.915 -1.003
O 1.928 0.977 0.070
C 1.278 1.043 1.254
O 1.843 1.060 2.309
C -0.227 1.070 1.001
N -1.053 0.511 2.046
H -0.569 -2.879 -1.526
H 0.312 -1.571 -2.297
H -1.439 -1.469 -2.124
H -1.209 -1.405 0.358
H 0.540 -1.484 0.217
H -1.199 0.752 -0.921
H 0.841 1.918 -1.413
H 1.378 0.265 -1.766
H -0.493 2.125 0.885
H -0.976 1.090 2.872
H -0.700 -0.398 2.317

Rotational constants (GHz): 2.502, 1.327, 1.044